Computed bond dissociation enthalpy by substituent (gas phase, 298.15 K, from a machine-learned potential, ±2 kJ/mol)

{"substituent": "amino", "molecule": "CC(=O)Nc1ccc(N)[nH]1", "product": "CC(=O)Nc1[c]cc(N)[nH]1 + [H]", "bond_dissociation_enthalpy_kj_per_mol": 499.9}
{"substituent": "methylthio", "molecule": "CSc1ccc(NC(C)=O)[nH]1", "product": "CSc1c[c]c(NC(C)=O)[nH]1 + [H]", "bond_dissociation_enthalpy_kj_per_mol": 500.5}
{"substituent": "cyclopropyl", "molecule": "CC(=O)Nc1ccc(C2CC2)[nH]1", "product": "CC(=O)Nc1[c]cc(C2CC2)[nH]1 + [H]", "bond_dissociation_enthalpy_kj_per_mol": 501.1}
{"substituent": "mercapto", "molecule": "CC(=O)Nc1ccc(S)[nH]1", "product": "CC(=O)Nc1[c]cc(S)[nH]1 + [H]", "bond_dissociation_enthalpy_kj_per_mol": 501.2}
{"substituent": "ethyl", "molecule": "CCc1ccc(NC(C)=O)[nH]1", "product": "CCc1c[c]c(NC(C)=O)[nH]1 + [H]", "bond_dissociation_enthalpy_kj_per_mol": 501.3}
{"substituent": "benzyl", "molecule": "CC(=O)Nc1ccc(Cc2ccccc2)[nH]1", "product": "CC(=O)Nc1[c]cc(Cc2ccccc2)[nH]1 + [H]", "bond_dissociation_enthalpy_kj_per_mol": 501.4}
{"substituent": "acetyl", "molecule": "CC(=O)Nc1ccc(C(C)=O)[nH]1", "product": "CC(=O)Nc1[c]cc(C(C)=O)[nH]1 + [H]", "bond_dissociation_enthalpy_kj_per_mol": 501.5}
{"substituent": "H", "molecule": "CC(=O)Nc1ccc[nH]1", "product": "CC(=O)Nc1[c]cc[nH]1 + [H]", "bond_dissociation_enthalpy_kj_per_mol": 501.6}
{"substituent": "hydroxymethyl", "molecule": "CC(=O)Nc1ccc(CO)[nH]1", "product": "CC(=O)Nc1[c]cc(CO)[nH]1 + [H]", "bond_dissociation_enthalpy_kj_per_mol": 502.1}
{"substituent": "vinyl", "molecule": "C=Cc1ccc(NC(C)=O)[nH]1", "product": "C=Cc1c[c]c(NC(C)=O)[nH]1 + [H]", "bond_dissociation_enthalpy_kj_per_mol": 502.3}
{"substituent": "acetoxy", "molecule": "CC(=O)Nc1ccc(OC(C)=O)[nH]1", "product": "CC(=O)Nc1[c]cc(OC(C)=O)[nH]1 + [H]", "bond_dissociation_enthalpy_kj_per_mol": 502.3}
{"substituent": "carboxy", "molecule": "CC(=O)Nc1ccc(C(=O)O)[nH]1", "product": "CC(=O)Nc1[c]cc(C(=O)O)[nH]1 + [H]", "bond_dissociation_enthalpy_kj_per_mol": 502.6}
{"substituent": "fluoro", "molecule": "CC(=O)Nc1ccc(F)[nH]1", "product": "CC(=O)Nc1[c]cc(F)[nH]1 + [H]", "bond_dissociation_enthalpy_kj_per_mol": 502.7}
{"substituent": "trifluoromethyl", "molecule": "CC(=O)Nc1ccc(C(F)(F)F)[nH]1", "product": "CC(=O)Nc1[c]cc(C(F)(F)F)[nH]1 + [H]", "bond_dissociation_enthalpy_kj_per_mol": 504.7}